# Electron affinities of radicals, computed (isolated molecules, 298.15 K, ±1.9 kJ/mol)

radical: anion, electron affinity (kJ/mol)
C=CC[CH]C(N)=O: C=CC[CH-]C(N)=O, 152
[NH]C=CC=CBr: [NH-]C=CC=CBr, 174
CSC1=CC=C(S)[N]1: CSc1ccc(S)[n-]1, 203
CSc1ccc([S])[nH]1: CSc1ccc([S-])[nH]1, 205
[CH2]C(=O)c1cccc(OCBr)c1: [CH2-]C(=O)c1cccc(OCBr)c1, 216
[CH2]C(=O)Nc1cccc(-c2ccc(C#N)cc2)c1: [CH2-]C(=O)Nc1cccc(-c2ccc(C#N)cc2)c1, 217
C=CCCC([NH])=O: C=CCCC([NH-])=O, 281
CC(=O)[N]c1cccc(-c2ccc(C#N)cc2)c1: CC(=O)[N-]c1cccc(-c2ccc(C#N)cc2)c1, 296
CN(C)Cc1cccc(C([O])=O)c1: CN(C)Cc1cccc(C(=O)[O-])c1, 348